Electron affinities of radicals, computed (isolated molecules, 298.15 K, from a machine-learned potential, ±0.4 kcal/mol):

| radical | anion | electron affinity (kcal/mol) |
| --- | --- | --- |
| N#C[CH]CN=C=N | N#C[CH-]CN=C=N | 46.1 |
| N#C[CH]N=C=N | N#C[CH-]N=C=N | 42.3 |
| N=C=NCB([O])O | N=C=NCB([O-])O | 80.8 |
| N=C=N[CH]C(=O)O | N=C=N[CH-]C(=O)O | 43.8 |
| N=C=NCC([O])=O | N=C=NCC(=O)[O-] | 91.2 |
| N=C=N[CH]C(N)=O | N=C=N[CH-]C(N)=O | 40.9 |
| [NH]C(=O)CN=C=N | N=C=NCC([NH-])=O | 76.3 |
| N=C=N[CH]C=O | N=C=N[CH-]C=O | 46.0 |
| N=C=NC[CH]C(=O)O | N=C=NC[CH-]C(=O)O | 51.5 |
| N=C=NCCC([O])=O | N=C=NCCC(=O)[O-] | 86.6 |